Tautomeric equilibria (calculated, isolated molecules, 298.15 K, machine-learned potential, ±0.4 kcal/mol):

tautomer A: tautomer B | ΔH (A to B) (kcal/mol) | ΔG (A to B) (kcal/mol)
- NCC(N)=C(O)NCO: NCC(N)C(=O)NCO | -27.0 | -26.2
- N=CC(N)C(O)NCO: NCC(N)C(=O)NCO | -24.2 | -25.6
- N=C(CN)C(O)NCO: NCC(N)C(=O)NCO | -19.6 | -20.0
- NC=C(N)C(O)NCO: NCC(N)C(=O)NCO | -24.5 | -24.3
- N#CC=C(O)CCN: N#CCC(=O)CCN | -0.6 | -1.5
- N#CCC(O)=CCN: N#CCC(=O)CCN | -5.0 | -5.5
- CSc1ccccc1O: CSC1C=CC=CC1=O | 22.0 | 21.6
- CSC1=CC=CCC1=O: CSC1C=CC=CC1=O | 1.3 | 1.7